Geometry of CSc1sc(C(F)(F)F)c(C(=O)Nc2ccsn2)c1[N+](=O)[O-], C10H6F3N3O3S3 (computed, gas phase, Å, at the energy minimum)

Rotational constants (GHz): 0.385, 0.139, 0.110

28
CSc1sc(C(F)(F)F)c(C(=O)Nc2ccsn2)c1[N+](=O)[O-]
O -2.447 -1.643 -1.942
O -1.684 0.394 -1.980
F 0.682 -0.372 3.950
C 2.117 2.342 -0.822
H 4.499 2.845 -3.074
N -1.917 -0.671 -1.428
H 2.782 0.921 -2.386
H 0.653 2.137 0.579
S 3.572 4.214 -1.266
F 0.790 1.494 2.882
O 1.157 -0.339 -1.322
N 2.367 3.553 -0.370
H -2.845 -4.217 0.933
C -0.289 -0.307 1.830
C 3.771 2.867 -2.280
C 0.713 0.364 -0.439
S -3.931 -2.068 0.805
C -1.546 -0.764 -0.027
C -3.485 -3.717 0.211
H -4.425 -4.257 0.125
N 1.109 1.634 -0.165
C -2.350 -1.335 0.928
H -3.006 -3.644 -0.759
C -0.360 -0.166 0.469
C 0.810 0.161 2.734
F 2.010 -0.166 2.262
S -1.637 -1.142 2.475
C 2.890 1.885 -1.922